Geometry and vibrations of NC(=O)c1coc(OCc2ccc(N)c(C(F)F)c2)n1, C12H11F2N3O3, computed (isolated molecules, Å, at the energy minimum)

Frequencies (harmonic, cm-1): 17, 24, 30, 64, 75, 99, 117, 135, 162, 175, 210, 232, 250, 296, 335, 352, 366, 373, 381, 388, 450, 479, 502, 521, 540, 574, 575, 613, 631, 652, 665, 682, 737, 745, 758, 769, 792, 812, 836, 855, 921, 955, 969, 972, 998, 1027, 1046, 1066, 1091, 1095, 1120, 1137, 1176, 1188, 1201, 1265, 1279, 1297, 1318, 1339, 1353, 1377, 1388, 1407, 1421, 1428, 1484, 1498, 1551, 1602, 1639, 1646, 1664, 1667, 1685, 1760, 3082, 3090, 3147, 3172, 3188, 3224, 3320, 3568, 3605, 3669, 3748
Zero-point energy: 6.268 eV
Entropy at 298.15 K (vibrations below 60 cm^-1 counted as 60): 569.8 J/(mol K)
Rotational constants (GHz): 0.473, 0.229, 0.173

31
NC(=O)c1coc(OCc2ccc(N)c(C(F)F)c2)n1
H 1.144 -0.826 0.636
H -3.750 -1.261 2.830
H 2.271 1.246 0.968
O 1.081 2.713 0.119
C 1.451 -0.214 -3.668
C -1.999 0.537 2.389
C 1.372 1.809 1.214
N -3.045 -1.648 2.226
F -0.890 -3.582 1.941
C 0.226 0.894 1.512
C 0.271 -0.445 1.142
H -2.882 0.920 2.884
C 0.852 2.203 -3.200
C 1.100 2.157 -1.075
C -0.802 -1.292 1.381
C -0.791 -2.703 0.891
H 1.573 2.481 2.042
N 1.749 -1.338 -2.977
O 0.752 2.985 -2.074
H 1.861 -2.197 -3.482
O 1.350 -0.159 -4.880
C -1.952 -0.811 2.023
N 1.407 0.952 -1.422
H -1.621 -2.924 0.218
H 1.766 -1.327 -1.974
F 0.364 -2.998 0.247
H 0.616 2.654 -4.143
C 1.245 0.974 -2.812
C -0.926 1.375 2.133
H -2.812 -2.592 2.487
H -0.983 2.416 2.424